# Conformers of CC(=O)ONCC(F)F (calculated, isolated molecules, atoms numbered as in the SMILES, hydrogens last, machine-learned potential, ±0.4 kJ/mol)

conformer: shape, ΔE (kJ/mol)
- 1: C1-C2-O4-N5 178°; C2-O4-N5-C6 -91°; O4-N5-C6-C7 -77°; N5-C6-C7-F8 -167°, 0.00
- 2: C1-C2-O4-N5 -176°; C2-O4-N5-C6 -131°; O4-N5-C6-C7 64°; N5-C6-C7-F8 63°; hydrogen bond N5-H···O3 2.02 Å, 0.04
- 3: C1-C2-O4-N5 179°; C2-O4-N5-C6 -96°; O4-N5-C6-C7 -76°; N5-C6-C7-F8 172°; hydrogen bond N5-H···O3 2.05 Å, 0.09
- 4: C1-C2-O4-N5 179°; C2-O4-N5-C6 -95°; O4-N5-C6-C7 -174°; N5-C6-C7-F8 -64°; hydrogen bond N5-H···O3 2.06 Å, 0.46
- 5: C1-C2-O4-N5 -179°; C2-O4-N5-C6 117°; O4-N5-C6-C7 -72°; N5-C6-C7-F8 64°; hydrogen bond N5-H···O3 2.00 Å, 3.56